Calculated isomers (isolated molecules, 298.15 K):

C8H15NO3 (±0.02 eV)

isomer	relative enthalpy (eV)
CC(C)(C)COC(=O)NCC=O	0.000
CC(=O)OCOC(=N)CC(C)C	0.221

C4H8FNO (±0.007 eV)

isomer	relative enthalpy (eV)
N[C@H](O)/C=C/CF	0.000
N[C@H](O)/C=C\CF	0.078

C15H22 (±0.011 eV)

isomer	relative enthalpy (eV)
CC(C)[C@H]1CC[C@H](Cc2ccccc2)C1	0.012
CC(C)[C@H]1CC[C@@H](Cc2ccccc2)C1	0.000

C9H13N3O (±0.01 eV)

isomer	relative enthalpy (eV)
C=C[C@H](N/C=C\CC#N)NC(C)=O	0.000
C=C[C@H](N/C=C/CC#N)NC(C)=O	0.072

C10H11BClF3N4O2Si (±0.014 eV)

isomer	relative enthalpy (eV)
C#Cn1c([Si@](CN)(CF)[C@H](C#N)B(O)O)nc(Cl)c1C(F)F	0.000
C#Cn1c([Si@](CN)(CF)[C@@H](C#N)B(O)O)nc(Cl)c1C(F)F	0.183

C5H8ClN (±0.014 eV)

isomer	relative enthalpy (eV)
C=CC[C@H]1C[N@]1Cl	2.525
C=C(C)N1C[C@H]1Cl	1.532
N/C=C\[C@H]1C[C@@H]1Cl	1.168
NCC1=C[C@H]1CCl	2.308
Cl[N@]1C[C@H]1C1CC1	2.769
NCC1=C[C@H](Cl)C1	1.323
C=C(C)[C@H]1C[N@]1Cl	2.401
NC1=CCC[C@H]1Cl	0.000

C11H21N3O3 (±0.03 eV)

isomer	relative enthalpy (eV)
CC[C@]1(/C=N/O)CNC[C@@H](C(=O)OC)C[C@H]1N	1.216
CCO[C@H]1CCN[C@H](C[C@@H](C(N)=O)[C@@H]2CO2)N1	0.491
CO[C@H]1NC[C@@H](C(=O)O[C@H]2CCCCN2C)N1	0.000

C11H13N (±0.01 eV)

isomer	relative enthalpy (eV)
C=CCN/C=C\c1ccccc1	0.013
C=CCN/C=C/c1ccccc1	0.000